**Computed electron affinities of radicals (isolated molecules, 298.15 K, ±0.5 kcal/mol)**

radical: anion, electron affinity (kcal/mol)
- C1=Nc2ccc(C3CC3)cc2[N]1: c1nc2ccc(C3CC3)cc2[n-]1, 69.7
- c1ccc2c(c1)[N]C(C1CC1)=N2: c1ccc2[n-]c(C3CC3)nc2c1, 69.7
- C1=Nc2ccccc2[N]1: c1ccc2[n-]cnc2c1, 73.0